Relaxed molecules: calculated positions (Å); atoms in the order of the SMILES, hydrogens last

C1: at (-3.079, 2.204, -0.070)
C2: at (-1.893, 2.173, -0.676)
C3: at (-0.711, 1.411, -0.169)
C4: at (-0.361, 0.197, -1.014)
N5: at (-1.153, -0.365, -1.838)
C6: at (1.017, -0.372, -0.818)
C7: at (1.307, -0.809, 0.623)
C8: at (2.730, -1.346, 0.719)
C9: at (0.305, -1.857, 1.089)
H10: at (-3.907, 2.761, -0.481)
H11: at (-3.247, 1.672, 0.858)
H12: at (-1.759, 2.710, -1.609)
H13: at (0.167, 2.061, -0.120)
H14: at (-0.898, 1.072, 0.854)
H15: at (-2.048, 0.126, -1.857)
H16: at (1.753, 0.384, -1.111)
H17: at (1.124, -1.224, -1.489)
H18: at (1.230, 0.065, 1.276)
H19: at (2.970, -1.635, 1.742)
H20: at (3.458, -0.602, 0.395)
H21: at (2.844, -2.227, 0.086)
H22: at (0.522, -2.173, 2.110)
H23: at (-0.719, -1.485, 1.058)
H24: at (0.351, -2.736, 0.444)

Bonds of each atom but hydrogen, with their lengths:
C1: C2 1.332, H10 1.079, H11 1.083
C2: C1 1.332, C3 1.495, H12 1.085
C3: C2 1.495, C4 1.520, H13 1.094, H14 1.094
C4: C3 1.520, N5 1.274, C6 1.504
N5: C4 1.274, H15 1.021
C6: C4 1.504, C7 1.533, H16 1.095, H17 1.090
C7: C6 1.533, C8 1.524, C9 1.523, H18 1.094
C8: C7 1.524, H19 1.090, H20 1.090, H21 1.091
C9: C7 1.523, H22 1.091, H23 1.090, H24 1.091

Double bonds: C1=C2, C4=N5

SMILES: C=CCC(=N)CC(C)C

C1: at (0.927, 1.339, -3.270)
C2: at (0.684, 1.107, -2.112)
C3: at (0.462, 0.884, -0.717)
N4: at (-0.478, 0.128, -0.307)
C5: at (-0.595, -0.008, 1.125)
C6: at (-0.492, -1.465, 1.515)
F7: at (0.683, -1.986, 1.153)
F8: at (-1.451, -2.207, 0.969)
F9: at (-0.592, -1.586, 2.845)
H10: at (1.122, 1.526, -4.296)
H11: at (1.139, 1.400, -0.030)
H12: at (0.172, 0.534, 1.687)
H13: at (-1.580, 0.334, 1.437)

Bonds of each atom but hydrogen, with their lengths:
C1: C2 1.206, H10 1.061
C2: C1 1.206, C3 1.430
C3: C2 1.430, N4 1.274, H11 1.094
N4: C3 1.274, C5 1.443
C5: N4 1.443, C6 1.512, H12 1.094, H13 1.088
C6: C5 1.512, F7 1.335, F8 1.330, F9 1.339
F7: C6 1.335
F8: C6 1.330
F9: C6 1.339

Double bond: C3=N4
Triple bond: C1#C2

SMILES: C#C/C=N/CC(F)(F)F

Cl1: at (3.744, -2.554, 1.557)
C2: at (3.269, -0.868, 1.908)
C3: at (1.786, -0.716, 1.807)
N4: at (1.333, 0.670, 1.538)
C5: at (1.143, -0.377, 0.538)
O6: at (-0.127, -0.898, 0.349)
C7: at (-0.950, -0.181, -0.485)
C8: at (-2.138, -0.810, -0.852)
C9: at (-3.032, -0.153, -1.682)
C10: at (-2.749, 1.128, -2.152)
C11: at (-1.564, 1.744, -1.778)
C12: at (-0.655, 1.099, -0.939)
H13: at (3.624, -0.635, 2.907)
H14: at (3.769, -0.227, 1.189)
H15: at (1.193, -1.317, 2.483)
H16: at (0.450, 0.832, 2.011)
H17: at (1.718, -0.258, -0.374)
H18: at (-2.336, -1.806, -0.482)
H19: at (-3.951, -0.644, -1.968)
H20: at (-3.446, 1.637, -2.801)
H21: at (-1.336, 2.740, -2.131)
H22: at (0.255, 1.597, -0.640)

Bonds of each atom but hydrogen, with their lengths:
Cl1: C2 1.786
C2: Cl1 1.786, C3 1.494, H13 1.086, H14 1.085
C3: C2 1.494, N4 1.483, C5 1.462, H15 1.082
N4: C3 1.483, C5 1.460, H16 1.015
C5: C3 1.462, N4 1.460, O6 1.386, H17 1.085
O6: C5 1.386, C7 1.374
C7: O6 1.374, C8 1.393, C12 1.390
C8: C7 1.393, C9 1.386, H18 1.081
C9: C8 1.386, C10 1.394, H19 1.080
C10: C9 1.394, C11 1.387, H20 1.080
C11: C10 1.387, C12 1.395, H21 1.081
C12: C7 1.390, C11 1.395, H22 1.080

Aromatic bonds: C7:C8, C7:C12, C8:C9, C9:C10, C10:C11, C11:C12

SMILES: ClC[C@H]1N[C@@H]1Oc1ccccc1

N1: at (0.769, -4.485, 2.584)
C2: at (1.103, -4.304, 1.173)
C3: at (1.148, -2.882, 0.691)
C4: at (2.247, -2.107, 0.443)
C5: at (1.920, -0.783, 0.051)
C6: at (0.570, -0.553, 0.005)
C7: at (-0.129, 0.682, -0.355)
C8: at (0.494, 1.629, -1.177)
C9: at (-0.149, 2.809, -1.512)
C10: at (-1.435, 3.057, -1.039)
C11: at (-2.134, 4.316, -1.451)
F12: at (-3.180, 4.594, -0.667)
F13: at (-1.314, 5.374, -1.414)
F14: at (-2.599, 4.237, -2.707)
C15: at (-2.072, 2.123, -0.233)
C16: at (-1.420, 0.947, 0.110)
S17: at (-0.297, -1.983, 0.434)
H18: at (1.406, -3.945, 3.155)
H19: at (-0.156, -4.122, 2.770)
H20: at (2.084, -4.746, 0.994)
H21: at (0.388, -4.878, 0.583)
H22: at (3.257, -2.477, 0.544)
H23: at (2.654, -0.020, -0.165)
H24: at (1.482, 1.430, -1.568)
H25: at (0.342, 3.534, -2.146)
H26: at (-3.068, 2.319, 0.137)
H27: at (-1.912, 0.236, 0.759)

Bonds of each atom but hydrogen, with their lengths:
N1: C2 1.461, H18 1.012, H19 1.011
C2: N1 1.461, C3 1.502, H20 1.091, H21 1.090
C3: C2 1.502, C4 1.367, S17 1.721
C4: C3 1.367, C5 1.419, H22 1.080
C5: C4 1.419, C6 1.370, H23 1.081
C6: C5 1.370, C7 1.464, S17 1.726
C7: C6 1.464, C8 1.400, C16 1.398
C8: C7 1.400, C9 1.385, H24 1.081
C9: C8 1.385, C10 1.392, H25 1.081
C10: C9 1.392, C11 1.498, C15 1.388
C11: C10 1.498, F12 1.336, F13 1.339, F14 1.342
F12: C11 1.336
F13: C11 1.339
F14: C11 1.342
C15: C10 1.388, C16 1.388, H26 1.080
C16: C7 1.398, C15 1.388, H27 1.081
S17: C3 1.721, C6 1.726

Aromatic bonds: C3:C4, C3:S17, C4:C5, C5:C6, C6:S17, C7:C8, C7:C16, C8:C9, C9:C10, C10:C15, C15:C16

SMILES: NCc1ccc(-c2ccc(C(F)(F)F)cc2)s1

F1: at (-3.106, -1.091, 1.297)
C2: at (-1.799, -1.457, 1.236)
F3: at (-1.536, -2.167, 2.364)
C4: at (-0.938, -0.244, 1.196)
C5: at (-0.103, 0.003, 0.183)
C6: at (0.724, 1.211, 0.188)
N7: at (1.542, 1.624, -0.700)
C8: at (1.711, 0.855, -1.886)
F9: at (2.119, -0.415, -1.608)
F10: at (2.681, 1.416, -2.626)
H11: at (-1.666, -2.115, 0.379)
H12: at (-1.022, 0.425, 2.043)
H13: at (-0.027, -0.692, -0.641)
H14: at (0.616, 1.844, 1.066)
H15: at (0.806, 0.801, -2.493)

Bonds of each atom but hydrogen, with their lengths:
F1: C2 1.359
C2: F1 1.359, F3 1.359, C4 1.488, H11 1.089
F3: C2 1.359
C4: C2 1.488, C5 1.336, H12 1.083
C5: C4 1.336, C6 1.464, H13 1.081
C6: C5 1.464, N7 1.276, H14 1.088
N7: C6 1.276, C8 1.424
C8: N7 1.424, F9 1.363, F10 1.343, H15 1.091
F9: C8 1.363
F10: C8 1.343

Double bonds: C4=C5, C6=N7

SMILES: FC(F)/C=C/C=N\C(F)F

C1: at (-0.677, 6.706, 3.046)
O2: at (0.329, 5.979, 2.364)
C3: at (0.001, 4.737, 1.928)
C4: at (-1.241, 4.140, 2.104)
C5: at (-1.456, 2.856, 1.609)
C6: at (-0.460, 2.146, 0.941)
C7: at (-0.751, 0.805, 0.449)
C8: at (0.084, -0.008, -0.230)
C9: at (-0.302, -1.322, -0.671)
C10: at (0.506, -2.160, -1.355)
C11: at (0.077, -3.472, -1.773)
C12: at (0.847, -4.334, -2.453)
S13: at (0.201, -5.874, -2.967)
C14: at (1.084, -7.046, -1.983)
O15: at (-1.180, -5.941, -2.587)
O16: at (0.590, -6.081, -4.332)
C17: at (0.787, 2.772, 0.778)
C18: at (1.017, 4.042, 1.262)
H19: at (-0.994, 6.185, 3.949)
H20: at (-0.227, 7.656, 3.314)
H21: at (-1.540, 6.880, 2.402)
H22: at (-2.042, 4.654, 2.613)
H23: at (-2.427, 2.396, 1.748)
H24: at (-1.751, 0.440, 0.657)
H25: at (1.093, 0.312, -0.467)
H26: at (-1.311, -1.649, -0.433)
H27: at (1.514, -1.848, -1.605)
H28: at (-0.934, -3.779, -1.529)
H29: at (1.860, -4.123, -2.768)
H30: at (0.856, -6.875, -0.936)
H31: at (0.734, -8.026, -2.299)
H32: at (2.149, -6.947, -2.180)
H33: at (1.589, 2.257, 0.267)
H34: at (1.975, 4.524, 1.137)

Bonds of each atom but hydrogen, with their lengths:
C1: O2 1.416, H19 1.090, H20 1.085, H21 1.091
O2: C1 1.416, C3 1.357
C3: O2 1.357, C4 1.389, C18 1.400
C4: C3 1.389, C5 1.393, H22 1.079
C5: C4 1.393, C6 1.394, H23 1.083
C6: C5 1.394, C7 1.458, C17 1.405
C7: C6 1.458, C8 1.349, H24 1.085
C8: C7 1.349, C9 1.439, H25 1.085
C9: C8 1.439, C10 1.350, H26 1.087
C10: C9 1.350, C11 1.442, H27 1.084
C11: C10 1.442, C12 1.341, H28 1.084
C12: C11 1.341, S13 1.747, H29 1.082
S13: C12 1.747, C14 1.767, O15 1.434, O16 1.434
C14: S13 1.767, H30 1.085, H31 1.088, H32 1.088
O15: S13 1.434
O16: S13 1.434
C17: C6 1.405, C18 1.378, H33 1.081
C18: C3 1.400, C17 1.378, H34 1.080

Double bonds: C7=C8, C9=C10, C11=C12, S13=O15, S13=O16
Aromatic bonds: C3:C4, C3:C18, C4:C5, C5:C6, C6:C17, C17:C18

SMILES: COc1ccc(/C=C/C=C/C=C/S(C)(=O)=O)cc1